**Bond strengths of COCCN=C(CCC#N)OC (computed, gas phase, 298.15 K, ±0.5 kcal/mol)**

{"bond": "C-C", "radicals_formed": "[CH2]CC(=NCCOC)OC + [C]#N", "bond_dissociation_enthalpy_kcal_per_mol": 121.8}
{"bond": "C-H", "radicals_formed": "[CH2]OC(CCC#N)=NCCOC + [H]", "bond_dissociation_enthalpy_kcal_per_mol": 100.0}
{"bond": "C-H", "radicals_formed": "[CH2]OCCN=C(CCC#N)OC + [H]", "bond_dissociation_enthalpy_kcal_per_mol": 97.0}
{"bond": "C-O", "radicals_formed": "COCCN=[C]CCC#N + C[O]", "bond_dissociation_enthalpy_kcal_per_mol": 96.9}
{"bond": "C-C", "radicals_formed": "CO[C]=NCCOC + [CH2]CC#N", "bond_dissociation_enthalpy_kcal_per_mol": 96.6}
{"bond": "C-H", "radicals_formed": "CO[CH]CN=C(CCC#N)OC + [H]", "bond_dissociation_enthalpy_kcal_per_mol": 96.3}
{"bond": "C-H", "radicals_formed": "COCCN=C([CH]CC#N)OC + [H]", "bond_dissociation_enthalpy_kcal_per_mol": 94.2}
{"bond": "C-H", "radicals_formed": "COCCN=C(C[CH]C#N)OC + [H]", "bond_dissociation_enthalpy_kcal_per_mol": 92.6}
{"bond": "C-H", "radicals_formed": "COC[CH]N=C(CCC#N)OC + [H]", "bond_dissociation_enthalpy_kcal_per_mol": 90.2}
{"bond": "C-O", "radicals_formed": "C[O] + [CH2]CN=C(CCC#N)OC", "bond_dissociation_enthalpy_kcal_per_mol": 88.2}
{"bond": "C-O", "radicals_formed": "[CH3] + COC(CCC#N)=NCC[O]", "bond_dissociation_enthalpy_kcal_per_mol": 84.5}
{"bond": "C-N", "radicals_formed": "[CH2]COC + COC(=[N])CCC#N", "bond_dissociation_enthalpy_kcal_per_mol": 83.4}
{"bond": "C-C", "radicals_formed": "[CH2]OC + [CH2]N=C(CCC#N)OC", "bond_dissociation_enthalpy_kcal_per_mol": 78.5}
{"bond": "C-C", "radicals_formed": "[CH2]C(=NCCOC)OC + [CH2]C#N", "bond_dissociation_enthalpy_kcal_per_mol": 77.6}
{"bond": "C-O", "radicals_formed": "COCCN=C([O])CCC#N + [CH3]", "bond_dissociation_enthalpy_kcal_per_mol": 71.8}